Tautomeric equilibria (computed, gas phase, 298.15 K, ±3 kJ/mol)

| tautomer A | tautomer B | ΔH (A to B) (kJ/mol) | ΔG (A to B) (kJ/mol) |
| --- | --- | --- | --- |
| O=C(O)CCCO[N+](=O)[O-] | O=[N+]([O-])OCCC=C(O)O | 107 | 104 |
| CC(=O)NCS(=O)(=O)NCOC(C)=O | C=C(O)NCS(=O)(=O)NCOC(=C)O | 237 | 239 |
| CC(=O)NCS(=O)(=O)NCOC(C)=O | CC(=O)OCNS(=O)(=O)CN=C(C)O | 45 | 49 |
| CC(=O)NCS(=O)(=O)NCOC(C)=O | C=C(O)OCNS(=O)(=O)CNC(C)=O | 102 | 107 |
| CC(=O)NCS(=O)(=O)NCOC(C)=O | C=C(O)OCNS(=O)(=O)CN=C(C)O | 183 | 185 |